**Heats of reaction (calculated, gas phase, 298.15 K, machine-learned potential, ±0.6 kcal/mol)**

reaction: ΔH (kcal/mol), Gibbs energy of reaction (kcal/mol)
- CC(O)C(O)C(C)(C)C → CC(O)C(=O)C(C)(C)C + hydrogen ([H][H]): 13.9, 5.1
- CC(O)C(O)C(C)(C)C → C=CC(O)C(C)(C)C + water (O): 11.5, -0.2
- CC(O)C(O)C(C)(C)C → CC(=O)C(O)C(C)(C)C + hydrogen ([H][H]): 12.9, 4.1
- CC(O)C(O)C(C)(C)C + methane (C) → CC(C)(C)CO + 2-propanol (CC(C)O): 4.4, 1.5
- CC(O)C(O)C(C)(C)C + methane (C) → CC(O)C(C)(C)C + ethanol (CCO): 6.1, 3.3
- CC(O)C(O)C(C)(C)C + chlorine (ClCl) → CC(O)C(O)C(C)(C)CCl + hydrogen chloride (Cl): -28.7, -28.2
- CC(O)C(O)C(C)(C)C + chlorine (ClCl) → CC(C)(C)C(O)C(O)CCl + hydrogen chloride (Cl): -29.3, -28.3
- CC(=O)CCN(C)C=O + hydroxylamine (NO) → CC(CCN(C)C=O)=NO + water (O): -9.8, -7.8
- CC(=O)CCN(C)C=O + methylamine (CN) → CN=C(C)CCN(C)C=O + water (O): -0.7, 0.7
- CC(=O)CCN(C)C=O + water (O) → CNCCC(C)=O + formic acid (O=CO): 9.3, 7.7
- CC(=O)CCN(C)C=O + hydrogen cyanide (C#N) → CN(C=O)CCC(C)(O)C#N: -9.9, 2.4
- CC(=O)CCN(C)C=O + methanol (CO) → COC(C)(O)CCN(C)C=O: -9.8, 4.5
- CC(=O)CCN(C)C=O + chlorine (ClCl) → CN(C=O)CCC(=O)CCl + hydrogen chloride (Cl): -25.0, -24.0
- CC(=O)CCN(C)C=O + hydrogen peroxide (OO) → CC(=O)CCN(C)C(=O)O + water (O): -81.5, -80.7
- CC(=O)CCN(C)C=O + hydrogen ([H][H]) → CC(O)CCN(C)C=O: -16.6, -6.6
- C#CC1CC(=O)N(C)C1 + chlorine (ClCl) → C#CC1(Cl)CC(=O)N(C)C1 + hydrogen chloride (Cl): -27.1, -26.5
- C#CC1CC(=O)N(C)C1 + chlorine (ClCl) → C#CC1CN(C)C(=O)C1Cl + hydrogen chloride (Cl): -26.4, -25.8
- C#CC1CC(=O)N(C)C1 + methane (C) → acetylene (C#C) + CC1CC(=O)N(C)C1: 5.7, 5.8
- C#CC1CC(=O)N(C)C1 + hydrogen ([H][H]) → C=CC1CC(=O)N(C)C1: -41.1, -32.3
- COCN=CCCl + methane (C) → CC=NCOC + chloromethane (CCl): 2.5, 1.4
- COCN=CCCl + chlorine (ClCl) → ClCC=NCOCCl + hydrogen chloride (Cl): -31.1, -30.3
- COCN=CCCl + hydrogen ([H][H]) → COCNCCCl: -23.4, -15.0
- COCN=CCCl + water (O) → COCN=CCO + hydrogen chloride (Cl): 2.7, 3.5
- COCN=CCCl + methane (C) → C=NCOC + chloroethane (CCCl): 6.2, 4.6
- COCN=CCCl + chlorine (ClCl) → COCN=CC(Cl)Cl + hydrogen chloride (Cl): -26.3, -25.9
- Cc1cccc(F)c1 + chlorine (ClCl) → Fc1cccc(CCl)c1 + hydrogen chloride (Cl): -26.7, -25.7
- Cc1cccc(F)c1 + chlorine (ClCl) → Cc1cccc(F)c1Cl + hydrogen chloride (Cl): -27.5, -26.4
- Cc1cccc(F)c1 + nitric acid (O[N+](=O)[O-]) → Cc1cc(F)ccc1[N+](=O)[O-] + water (O): -28.1, -25.9
- Cc1cccc(F)c1 + nitric acid (O[N+](=O)[O-]) → Cc1cc(F)cc([N+](=O)[O-])c1 + water (O): -29.5, -28.1
- Cc1cccc(F)c1 + chlorine (ClCl) → Cc1cc(F)cc(Cl)c1 + hydrogen chloride (Cl): -28.9, -28.4
- CC(=O)CC#[N+][O-] + chlorine (ClCl) → CC(=O)C(Cl)C#[N+][O-] + hydrogen chloride (Cl): -22.9, -22.3
- CC(=O)CC#[N+][O-] + methane (C) → ethane (CC) + O=CCC#[N+][O-]: 11.1, 10.0
- CC(=O)CC#[N+][O-] + water (O) → CC(O)(O)CC#[N+][O-]: -5.6, 6.3
- CC(=O)CC#[N+][O-] + methylamine (CN) → CN=C(C)CC#[N+][O-] + water (O): -1.6, -0.6
- CC(=O)CC#[N+][O-] + hydroxylamine (NO) → CC(CC#[N+][O-])=NO + water (O): -11.6, -9.7
- CC(=O)CC#[N+][O-] + methane (C) → CC#[N+][O-] + acetone (CC(C)=O): -0.6, -2.2
- CC(=O)CC#[N+][O-] + hydrogen cyanide (C#N) → CC(O)(C#N)CC#[N+][O-]: -10.4, 1.4
- CC(=O)CC#[N+][O-] + chlorine (ClCl) → O=C(CCl)CC#[N+][O-] + hydrogen chloride (Cl): -22.7, -22.1
- COC1CC1CC(C)=O + hydroxylamine (NO) → COC1CC1CC(C)=NO + water (O): -10.6, -8.8
- COC1CC1CC(C)=O + methylamine (CN) → CN=C(C)CC1CC1OC + water (O): -0.1, 1.3
- COC1CC1CC(C)=O + hydrogen ([H][H]) → COCCCCC(C)=O: -35.4, -27.4
- COC1CC1CC(C)=O + methanol (CO) → COC1CC1CC(C)(O)OC: -9.9, 4.6
- COC1CC1CC(C)=O + hydrogen ([H][H]) → COCC(C)CC(C)=O: -37.1, -28.2
- COC1CC1CC(C)=O + chlorine (ClCl) → COC1CC1(Cl)CC(C)=O + hydrogen chloride (Cl): -29.0, -27.7
- COC1CC1CC(C)=O + hydrogen cyanide (C#N) → COC1CC1CC(C)(O)C#N: -13.5, -0.8
- COC1CC1CC(C)=O + methane (C) → acetaldehyde (CC=O) + CCC1CC1OC: 9.8, 8.0
- CC(=O)CC(C)CS + hydroxylamine (NO) → CC(CC(C)CS)=NO + water (O): -10.3, -8.6
- CC(=O)CC(C)CS + hydrogen cyanide (C#N) → CC(CS)CC(C)(O)C#N: -8.2, 3.7
- CC(=O)CC(C)CS + water (O) → CC(CS)CC(C)(O)O: -4.3, 8.6
- CC(=O)CC(C)CS + methylamine (CN) → CN=C(C)CC(C)CS + water (O): -0.7, 1.3
- CC(=O)CC(C)CS + methane (C) → CC(=O)CC(C)C + methanethiol (CS): 4.2, 2.1
- CC(=O)CC(C)CS + chlorine (ClCl) → CC(=O)CC(CS)CCl + hydrogen chloride (Cl): -29.3, -28.5
- CC(=O)CC(C)CS + methanol (CO) → COC(C)(O)CC(C)CS: -6.7, 7.9
- CC(=O)CC(C)CS + chlorine (ClCl) → CC(=O)CC(C)(Cl)CS + hydrogen chloride (Cl): -32.8, -31.2
- CP(C)C1=CCC1 + water (O) → CP(C)C1(O)CCC1: -13.6, -1.5
- CP(C)C1=CCC1 + chlorine (ClCl) → CP(C)C1=CC(Cl)C1 + hydrogen chloride (Cl): -31.4, -31.0
- CP(C)C1=CCC1 + hydrogen chloride (Cl) → CP(C)C1CCC1Cl: -18.6, -7.6
- CP(C)C1=CCC1 + bromine (BrBr) → CP(C)C1(Br)CCC1Br: -33.8, -21.4
- CP(C)C1=CCC1 + hydrogen bromide (Br) → CP(C)C1(Br)CCC1: -21.6, -9.9
- CP(C)C1=CCC1 + hydrogen chloride (Cl) → CP(C)C1(Cl)CCC1: -19.6, -7.9
- CP(C)C1=CCC1 + hydrogen bromide (Br) → CP(C)C1CCC1Br: -20.4, -9.3
- CP(C)C1=CCC1 + chlorine (ClCl) → CP(C)C1=CCC1Cl + hydrogen chloride (Cl): -31.4, -30.6
- ONc1ncns1 + nitric acid (O[N+](=O)[O-]) → O=[N+]([O-])c1nsc(NO)n1 + water (O): -21.8, -20.6
- ONc1ncns1 + chlorine (ClCl) → ONc1nc(Cl)ns1 + hydrogen chloride (Cl): -27.6, -27.1
- CCC(C)(C)SC + methane (C) → propane (CCC) + CSC(C)C: 4.6, 2.3
- CCC(C)(C)SC + chlorine (ClCl) → CSC(C)(C)CCCl + hydrogen chloride (Cl): -28.7, -28.4
- CCC(C)(C)SC + hydrogen peroxide (OO) → CCC(C)(C)S(C)=O + water (O): -52.4, -50.8
- CCC(C)(C)SC + chlorine (ClCl) → CSC(C)(C)C(C)Cl + hydrogen chloride (Cl): -30.7, -29.7
- COC(C)(F)OC + chlorine (ClCl) → COC(C)(F)OCCl + hydrogen chloride (Cl): -29.5, -28.9
- COC(C)(F)OC + chlorine (ClCl) → COC(F)(CCl)OC + hydrogen chloride (Cl): -24.0, -23.4
- COC(C)(F)OC + methane (C) → ethane (CC) + COC(F)OC: 8.4, 7.2